Conformers, computed (isolated molecules, atoms numbered as in the SMILES, hydrogens last, from a machine-learned potential, ±0.4 kJ/mol)

NCc1ccc(B(O)O)s1:

conformer	shape	energy above the lowest (kJ/mol)
1	H11-N1-C2-C3 175°; N1-C2-C3-C4 144°; C5-C6-B7-O8 -178°; C6-B7-O8-H17 1°; C6-B7-O9-H18 -180°	0.0
2	H11-N1-C2-C3 -65°; N1-C2-C3-C4 145°; C5-C6-B7-O8 2°; C6-B7-O8-H17 1°; C6-B7-O9-H18 -180°	1.6
3	H11-N1-C2-C3 61°; N1-C2-C3-C4 96°; C5-C6-B7-O8 178°; C6-B7-O8-H17 180°; C6-B7-O9-H18 179°	10.3
4	H11-N1-C2-C3 -64°; N1-C2-C3-C4 143°; C5-C6-B7-O8 -179°; C6-B7-O8-H17 180°; C6-B7-O9-H18 180°	11.7

18
NCc1ccc(B(O)O)s1 conformer 1, 0.0 kJ/mol
N -1.627 -2.232 -1.647
C -1.876 -0.794 -1.623
C -0.827 -0.092 -0.820
C -0.275 1.142 -1.044
C 0.654 1.518 -0.043
C 0.814 0.568 0.938
B 1.760 0.634 2.164
O 1.903 -0.373 3.079
O 2.494 1.767 2.341
S -0.193 -0.791 0.612
H -2.377 -2.713 -2.124
H -0.771 -2.432 -2.149
H -1.911 -0.322 -2.610
H -2.852 -0.641 -1.159
H -0.532 1.751 -1.899
H 1.201 2.449 -0.037
H 1.370 -1.147 2.897
H 3.047 1.709 3.123

18
NCc1ccc(B(O)O)s1 conformer 2, 1.6 kJ/mol
N 2.315 1.966 -1.179
C 2.109 1.549 0.204
C 0.978 0.574 0.295
C 0.860 -0.493 1.148
C -0.371 -1.173 0.993
C -1.182 -0.630 0.021
B -2.578 -1.104 -0.454
O -3.234 -2.170 0.098
O -3.186 -0.432 -1.469
S -0.409 0.728 -0.698
H 2.620 1.183 -1.741
H 3.031 2.676 -1.233
H 2.986 1.091 0.677
H 1.864 2.443 0.780
H 1.630 -0.772 1.853
H -0.640 -2.044 1.577
H -2.751 -2.588 0.810
H -4.043 -0.805 -1.681

18
NCc1ccc(B(O)O)s1 conformer 3, 10.3 kJ/mol
N 1.796 1.700 -2.448
C 0.740 0.692 -2.545
C 0.094 0.310 -1.244
C -1.063 0.811 -0.703
C -1.339 0.285 0.582
C -0.397 -0.617 1.020
B -0.380 -1.394 2.355
O 0.641 -2.277 2.572
O -1.393 -1.148 3.239
S 0.828 -0.809 -0.173
H 2.543 1.353 -1.860
H 1.432 2.522 -1.981
H -0.034 1.076 -3.209
H 1.163 -0.188 -3.027
H -1.687 1.529 -1.216
H -2.202 0.547 1.176
H 0.619 -2.734 3.412
H -1.359 -1.659 4.048

18
NCc1ccc(B(O)O)s1 conformer 4, 11.7 kJ/mol
N -1.551 -1.694 -2.361
C -0.264 -1.012 -2.464
C 0.140 -0.446 -1.139
C 1.405 -0.372 -0.613
C 1.432 0.276 0.646
C 0.190 0.685 1.074
B -0.161 1.394 2.400
O -1.471 1.703 2.641
O 0.868 1.671 3.258
S -1.010 0.265 -0.087
H -1.476 -2.492 -1.744
H -1.843 -2.038 -3.266
H 0.556 -1.645 -2.820
H -0.382 -0.202 -3.186
H 2.274 -0.772 -1.115
H 2.325 0.431 1.232
H -1.645 2.135 3.477
H 0.613 2.115 4.067

NCc1ccc([C@@H]2CO2)s1:

conformer	shape	energy above the lowest (kJ/mol)
1	H11-N1-C2-C3 177°; N1-C2-C3-C4 140°; C5-C6-C7-C8 56°	0.0
2	H11-N1-C2-C3 -52°; N1-C2-C3-C4 107°; C5-C6-C7-C8 59°	0.4
3	H11-N1-C2-C3 -62°; N1-C2-C3-C4 -100°; C5-C6-C7-C8 57°	0.6
4	H11-N1-C2-C3 -67°; N1-C2-C3-C4 -26°; C5-C6-C7-C8 57°	3.6
5	H11-N1-C2-C3 -64°; N1-C2-C3-C4 -105°; C5-C6-C7-C8 -17°	3.9

19
NCc1ccc([C@@H]2CO2)s1 conformer 1, 0.0 kJ/mol
N 2.126 -2.711 -0.611
C 1.009 -2.210 -1.406
C 0.487 -0.933 -0.831
C 0.065 0.183 -1.496
C -0.414 1.204 -0.629
C -0.342 0.841 0.686
C -0.749 1.635 1.862
C -2.110 2.167 1.987
O -1.020 3.013 1.613
S 0.318 -0.737 0.872
H 2.446 -3.600 -0.970
H 2.905 -2.067 -0.658
H 1.248 -2.023 -2.458
H 0.228 -2.972 -1.384
H 0.104 0.271 -2.572
H -0.768 2.172 -0.946
H -0.196 1.447 2.777
H -2.523 2.361 2.969
H -2.815 1.957 1.194

19
NCc1ccc([C@@H]2CO2)s1 conformer 2, 0.4 kJ/mol
N 2.943 0.352 -2.180
C 1.907 -0.668 -2.033
C 0.786 -0.332 -1.093
C -0.504 -0.003 -1.398
C -1.292 0.316 -0.257
C -0.586 0.225 0.907
C -1.075 0.456 2.281
C -2.182 -0.333 2.834
O -2.386 1.006 2.376
S 1.043 -0.252 0.612
H 2.515 1.240 -2.408
H 3.422 0.488 -1.299
H 2.394 -1.594 -1.727
H 1.468 -0.853 -3.014
H -0.874 0.017 -2.413
H -2.328 0.617 -0.281
H -0.361 0.880 2.978
H -2.624 -1.098 2.209
H -2.264 -0.467 3.904

19
NCc1ccc([C@@H]2CO2)s1 conformer 3, 0.6 kJ/mol
N -0.508 -3.525 0.117
C -0.776 -2.531 1.156
C -0.366 -1.124 0.833
C 0.756 -0.457 1.235
C 0.864 0.851 0.685
C -0.182 1.160 -0.136
C -0.398 2.408 -0.894
C 0.597 2.887 -1.861
O 0.480 3.482 -0.566
S -1.307 -0.140 -0.226
H -1.030 -3.297 -0.719
H 0.470 -3.485 -0.142
H -0.246 -2.833 2.060
H -1.840 -2.571 1.388
H 1.477 -0.888 1.914
H 1.661 1.548 0.892
H -1.430 2.704 -1.043
H 1.491 2.295 -2.010
H 0.286 3.519 -2.683

19
NCc1ccc([C@@H]2CO2)s1 conformer 4, 3.6 kJ/mol
N 3.116 1.140 1.319
C 2.105 0.226 1.841
C 0.910 0.216 0.934
C 0.478 1.201 0.092
C -0.722 0.859 -0.593
C -1.182 -0.383 -0.262
C -2.374 -1.078 -0.788
C -2.545 -1.314 -2.226
O -3.263 -0.274 -1.558
S -0.148 -1.142 0.887
H 3.494 0.781 0.452
H 3.884 1.221 1.971
H 2.461 -0.802 1.974
H 1.810 0.588 2.827
H 1.005 2.135 -0.017
H -1.241 1.500 -1.289
H -2.869 -1.760 -0.105
H -3.152 -2.143 -2.566
H -1.766 -0.970 -2.895